## Computed conformers (isolated molecules, atoms numbered as in the SMILES, hydrogens last, machine-learned potential, ±0.1 kcal/mol)

### CP(C)c1nnc(CN[C@H]2CCNC2)n1C(F)F

conformer: shape | relative energy (kcal/mol)
- 1: C1-P2-C4-N5 75°; N6-C7-C8-N9 -95°; C7-C8-N9-C10 57°; C8-N9-C10-C11 160°; C7-N15-C16-F17 -64° | 0.00
- 2: C1-P2-C4-N5 90°; N6-C7-C8-N9 -121°; C7-C8-N9-C10 70°; C8-N9-C10-C11 66°; C7-N15-C16-F17 -84° | 0.02
- 3: C1-P2-C4-N5 64°; N6-C7-C8-N9 -33°; C7-C8-N9-C10 -64°; C8-N9-C10-C11 179°; C7-N15-C16-F17 -65° | 0.21
- 4: C1-P2-C4-N5 48°; N6-C7-C8-N9 -36°; C7-C8-N9-C10 -66°; C8-N9-C10-C11 176°; C7-N15-C16-F17 -61° | 0.21
- 5: C1-P2-C4-N5 53°; N6-C7-C8-N9 -97°; C7-C8-N9-C10 53°; C8-N9-C10-C11 63°; C7-N15-C16-F17 57° | 0.32

### CP(C)c1nnc(O)c(C(F)(F)F)n1

- 1: C1-P2-C4-N5 133°; N6-C7-O8-H21 0°; C7-C9-C10-F11 -58° | 0.00
- 2: C1-P2-C4-N5 -32°; N6-C7-O8-H21 -170°; C7-C9-C10-F11 -161° | 3.92
- 3: C1-P2-C4-N5 -35°; N6-C7-O8-H21 -176°; C7-C9-C10-F11 -13° | 4.13
- 4: C1-P2-C4-N5 -136°; N6-C7-O8-H21 178°; C7-C9-C10-F11 12° | 4.14

### CP(C)c1nnc(S(N)(=O)=O)c(N)c1Cl

- 1: C1-P2-C4-N5 -106°; N6-C7-S8-N9 32°; C7-S8-N9-H22 -59°; C7-C12-N13-H24 17°; hydrogen bond N13-H···O11 2.04 Å | 0.00
- 2: C1-P2-C4-N5 -50°; N6-C7-S8-N9 -32°; C7-S8-N9-H22 59°; C7-C12-N13-H24 -173°; hydrogen bond N13-H···O10 2.04 Å | 1.20
- 3: C1-P2-C4-N5 -108°; N6-C7-S8-N9 -48°; C7-S8-N9-H22 93°; C7-C12-N13-H24 -13°; hydrogen bond N13-H···O10 1.98 Å | 2.48
- 4: C1-P2-C4-N5 -107°; N6-C7-S8-N9 47°; C7-S8-N9-H22 131°; C7-C12-N13-H24 173°; hydrogen bond N13-H···O11 1.98 Å | 2.60

### CP(C)c1nnc2c(c1C(=O)Oc1ccccc1)NCO2

- 1: C1-P2-C4-N5 -3°; C8-C9-C10-O11 -5°; C9-C10-O12-C13 176°; C10-O12-C13-C14 -121°; hydrogen bond N19-H···O11 2.16 Å | 0.00
- 2: C1-P2-C4-N5 -3°; C8-C9-C10-O11 -6°; C9-C10-O12-C13 177°; C10-O12-C13-C14 105°; hydrogen bond N19-H···O11 2.16 Å | 0.39
- 3: C1-P2-C4-N5 102°; C8-C9-C10-O11 6°; C9-C10-O12-C13 -176°; C10-O12-C13-C14 -120°; hydrogen bond N19-H···O11 2.16 Å | 0.44
- 4: C1-P2-C4-N5 105°; C8-C9-C10-O11 -3°; C9-C10-O12-C13 -178°; C10-O12-C13-C14 53°; hydrogen bond N19-H···O11 2.15 Å | 0.70
- 5: C1-P2-C4-N5 -3°; C8-C9-C10-O11 169°; C9-C10-O12-C13 179°; C10-O12-C13-C14 66° | 1.55

### CP(C)c1nnc2ccc(NS(=O)(=O)[C@]3([N+](=O)[O-])C[C@@H]3Br)nc2n1

- 1: C1-P2-C4-N5 -154°; C9-C10-N11-S12 -60°; C10-N11-S12-O13 38°; N11-S12-C15-N16 -66°; S12-C15-N16-O17 -156°; hydrogen bond N11-H···O18 2.21 Å | 0.00
- 2: C1-P2-C4-N5 -155°; C9-C10-N11-S12 38°; C10-N11-S12-O13 -169°; N11-S12-C15-N16 -78°; S12-C15-N16-O17 -151° | 0.02
- 3: C1-P2-C4-N5 155°; C9-C10-N11-S12 36°; C10-N11-S12-O13 -168°; N11-S12-C15-N16 -78°; S12-C15-N16-O17 -150° | 0.03
- 4: C1-P2-C4-N5 51°; C9-C10-N11-S12 -59°; C10-N11-S12-O13 36°; N11-S12-C15-N16 -67°; S12-C15-N16-O17 -154°; hydrogen bond N11-H···O18 2.23 Å | 0.05
- 5: C1-P2-C4-N5 52°; C9-C10-N11-S12 -21°; C10-N11-S12-O13 160°; N11-S12-C15-N16 54°; S12-C15-N16-O17 -176° | 2.01

### CP(C)c1nncc(OC[C@H]2CC[C@H]3CCCN[C@]34SCS[C@@H]24)n1

- 1: C1-P2-C4-N5 131°; C7-C8-O9-C10 -179°; C8-O9-C10-C11 -107°; O9-C10-C11-C12 65°; C10 on C11 axial; C15 on C14 equatorial; N18 on C19 axial; S20 on C19 equatorial; S22 on C23 equatorial; C13 on C14 axial; S20 on C19 axial; C23 on C19 equatorial | 0.00
- 2: C1-P2-C4-N5 130°; C7-C8-O9-C10 179°; C8-O9-C10-C11 81°; O9-C10-C11-C12 67°; C10 on C11 axial; C15 on C14 equatorial; N18 on C19 axial; S20 on C19 equatorial; S22 on C23 equatorial; C13 on C14 axial; S20 on C19 axial; C23 on C19 equatorial | 0.08
- 3: C1-P2-C4-N5 -18°; C7-C8-O9-C10 -176°; C8-O9-C10-C11 -114°; O9-C10-C11-C12 71°; C10 on C11 axial; C15 on C14 equatorial; N18 on C19 axial; S20 on C19 equatorial; S22 on C23 equatorial; C13 on C14 axial; S20 on C19 axial; C23 on C19 equatorial | 0.91
- 4: C1-P2-C4-N5 -27°; C7-C8-O9-C10 178°; C8-O9-C10-C11 -79°; O9-C10-C11-C12 178°; C10 on C11 axial; C15 on C14 equatorial; N18 on C19 axial; S20 on C19 equatorial; S22 on C23 equatorial; C13 on C14 axial; S20 on C19 axial; C23 on C19 equatorial | 1.19
- 5: C1-P2-C4-N5 -32°; C7-C8-O9-C10 177°; C8-O9-C10-C11 -78°; O9-C10-C11-C12 179°; C10 on C11 axial; C15 on C14 equatorial; N18 on C19 axial; S20 on C19 equatorial; S22 on C23 equatorial; C13 on C14 axial; S20 on C19 axial; C23 on C19 equatorial | 1.20